Computed dissociation curves of O=S(=O)(O)CF and Cl, H···Cl (gas phase, molecules kept rigid in the shapes that they have in contact, zero with the same shapes far apart, from a machine-learned potential, ±0.4 kJ/mol)

distance (Å): interaction energy (kJ/mol)
- 1.88: -13.1
- 2.08: -27.1
- 2.28: -30.2
- 2.48: -28.5
- 2.68: -25.0
- 2.98: -19.2
- 3.28: -14.2
- 3.78: -8.5
- 4.28: -5.3
- 5.28: -2.3
- 6.28: -1.1
- 8.28: -0.4